Computed positions (Å) and forces (eV/Å, ±0.009), one bond to hydrogen stretched or pressed. Atoms in the order of the SMILES, hydrogens last

molecule                    bond    relaxed length (Å)  length (Å)  force on H, away from its neighbour (eV/Å)  energy above the relaxed shape (eV)
CC(C)c1ccc(S)[nH]1          C1–H11  1.089               0.958       6.397                                       0.367
C#CCCC(=O)[C@H](O)CC(=O)O   C3–H15  1.090               1.307       -3.927                                      0.526
C=C(C)/C=C(\N)C1CC1         C1–H10  1.080               1.296       -4.193                                      0.553
CN(C)[C@@H]1CC[C@H](CO)CC1  C1–H14  1.089               1.195       -2.634                                      0.157

# CC(C)c1ccc(S)[nH]1

atom x y z Fx Fy Fz
C1 -0.437 0.804 -2.087 2.612 -5.224 -1.678
C2 0.685 0.421 -1.124 0.021 -0.106 -0.063
C3 1.333 -0.897 -1.548 0.026 -0.011 0.017
C4 0.207 0.365 0.292 -0.018 0.008 0.022
C5 0.699 0.969 1.428 0.029 0.016 0.012
C6 -0.107 0.564 2.525 -0.024 -0.017 -0.035
C7 -1.070 -0.283 2.029 -0.016 0.001 0.022
S8 -2.423 -1.056 2.816 0.006 -0.005 0.000
N9 -0.869 -0.391 0.672 0.036 0.033 -0.002
H10 -0.052 0.910 -3.101 0.039 -0.097 -0.009
H11 -0.849 1.630 -1.830 -2.728 5.518 1.743
H12 -1.210 0.035 -2.114 0.034 -0.100 -0.029
H13 1.446 1.203 -1.153 0.001 0.001 -0.002
H14 2.152 -1.162 -0.882 0.012 -0.007 0.005
H15 0.605 -1.710 -1.524 -0.004 0.008 0.001
H16 1.720 -0.827 -2.565 -0.005 0.007 0.003
H17 1.549 1.630 1.460 -0.014 -0.009 -0.004
H18 -0.009 0.852 3.556 0.005 0.005 0.009
H19 -1.851 -2.247 3.050 0.004 0.004 -0.002
H20 -1.462 -0.924 0.064 -0.016 -0.023 -0.011

# C#CCCC(=O)[C@H](O)CC(=O)O

atom x y z Fx Fy Fz
C1 -3.377 2.456 -1.601 -0.035 0.022 -0.047
C2 -2.814 1.861 -0.717 0.169 0.014 0.223
C3 -2.111 1.121 0.328 1.538 2.218 1.938
C4 -1.075 0.173 -0.265 0.060 0.154 0.147
C5 -0.367 -0.624 0.797 -0.010 0.015 0.020
O6 -0.647 -0.543 1.973 0.015 -0.030 -0.011
C7 0.672 -1.657 0.365 0.014 0.010 0.041
O8 1.283 -2.211 1.497 0.001 -0.002 -0.022
C9 1.750 -1.123 -0.566 0.024 -0.032 -0.009
C10 2.444 0.069 0.034 -0.021 0.011 0.011
O11 1.885 0.934 0.658 -0.006 0.009 0.010
O12 3.758 0.092 -0.230 0.013 -0.023 -0.024
H13 -3.882 2.988 -2.369 0.008 -0.013 0.010
H14 -2.825 0.560 0.929 0.080 0.128 0.144
H15 -1.516 1.955 1.140 -1.795 -2.517 -2.421
H16 -1.546 -0.525 -0.963 -0.038 0.013 0.003
H17 -0.335 0.734 -0.835 0.006 -0.001 -0.007
H18 0.113 -2.430 -0.178 -0.004 -0.015 -0.021
H19 0.787 -1.864 2.253 -0.006 0.006 0.012
H20 2.472 -1.912 -0.764 -0.018 0.019 0.002
H21 1.322 -0.815 -1.521 0.001 0.000 -0.008
H22 4.105 0.899 0.170 0.006 0.013 0.008

# C=C(C)/C=C(\N)C1CC1

atom x y z Fx Fy Fz
C1 -0.244 1.127 -2.558 -3.605 0.555 0.817
C2 0.664 0.830 -1.614 -0.235 0.017 0.153
C3 2.125 0.731 -1.959 -0.012 0.024 -0.079
C4 0.348 0.603 -0.203 0.009 -0.003 0.013
C5 -0.759 0.018 0.297 -0.028 -0.007 -0.001
N6 -1.850 -0.393 -0.462 -0.016 -0.061 0.022
C7 -0.954 -0.213 1.752 0.025 0.015 0.014
C8 -0.723 -1.598 2.310 -0.021 0.021 0.027
C9 0.197 -0.465 2.674 0.016 -0.003 -0.019
H10 -1.493 1.325 -2.275 4.046 -0.592 -0.928
H11 0.061 1.273 -3.585 -0.182 0.044 -0.008
H12 2.697 1.456 -1.378 -0.007 0.002 -0.002
H13 2.298 0.924 -3.016 0.011 0.000 0.009
H14 2.515 -0.257 -1.712 -0.012 -0.011 0.000
H15 1.107 0.890 0.512 0.003 -0.001 -0.004
H16 -1.661 -0.497 -1.447 0.005 0.011 -0.003
H17 -2.322 -1.194 -0.072 0.011 0.012 0.011
H18 -1.796 0.321 2.175 -0.002 -0.007 -0.007
H19 -1.406 -1.966 3.060 0.004 -0.003 -0.006
H20 -0.337 -2.340 1.629 0.009 -0.015 -0.013
H21 0.137 -0.060 3.672 -0.004 -0.003 -0.002
H22 1.188 -0.484 2.246 -0.016 0.005 0.008

# CN(C)[C@@H]1CC[C@H](CO)CC1

atom x y z Fx Fy Fz
C1 -2.103 -0.759 1.784 -1.398 1.460 1.110
N2 -1.629 -0.106 0.575 -0.110 0.094 0.069
C3 -2.767 0.437 -0.149 0.020 0.009 -0.006
C4 -0.851 -1.027 -0.263 0.018 -0.040 0.029
C5 0.363 -1.578 0.489 -0.007 -0.003 0.025
C6 1.335 -0.465 0.867 -0.030 0.013 -0.018
C7 1.816 0.298 -0.366 0.013 -0.004 0.021
C8 2.738 1.430 0.051 0.011 0.011 -0.019
O9 3.338 2.109 -1.045 -0.012 0.002 0.019
C10 0.628 0.802 -1.181 0.001 -0.015 -0.010
C11 -0.332 -0.334 -1.523 0.015 0.020 -0.009
H12 -2.663 -1.683 1.569 -0.065 0.079 0.049
H13 -1.274 -1.005 2.443 -0.053 0.062 0.044
H14 -2.827 -0.012 2.373 1.601 -1.657 -1.276
H15 -3.372 1.029 0.534 0.006 -0.006 0.001
H16 -3.405 -0.350 -0.581 -0.009 -0.006 0.001
H17 -2.439 1.092 -0.952 0.003 0.000 -0.017
H18 -1.494 -1.873 -0.564 -0.001 -0.006 -0.004
H19 0.061 -2.144 1.370 0.003 0.006 -0.011
H20 0.863 -2.288 -0.173 0.002 -0.002 -0.009
H21 0.835 0.232 1.545 0.007 -0.006 0.002
H22 2.192 -0.882 1.400 0.016 -0.013 0.008
H23 2.397 -0.387 -0.995 -0.003 -0.001 0.001
H24 3.567 1.036 0.638 0.000 -0.004 0.004
H25 2.187 2.134 0.685 0.000 -0.002 0.002
H26 2.650 2.590 -1.507 0.002 -0.004 -0.008
H27 0.096 1.561 -0.602 -0.013 0.015 0.008
H28 0.976 1.268 -2.105 0.000 0.000 -0.007
H29 0.197 -1.086 -2.116 -0.009 0.002 0.007
H30 -1.150 0.024 -2.146 -0.006 -0.004 -0.006